Proton affinities of NC(N)C(=O)NCCl, computed (isolated molecules, 298.15 K, ±1.9 kJ/mol):

{"ion_formed": "NC([NH3+])C(=O)NCCl", "atom": "N", "proton_affinity_kj_per_mol": 908}
{"ion_formed": "NC(N)C(=[OH+])NCCl", "atom": "O", "proton_affinity_kj_per_mol": 896}